Isomers of C9H18N2O2 (computed, gas phase, 298.15 K, from a machine-learned potential, ±0.01 eV)

| isomer | ΔH relative to the lowest isomer listed (eV) |
| --- | --- |
| C[C@@H]1CC[C@H](C(=O)OCCN)CN1 | 0.003 |
| C[C@@H]1CC[C@@H](C(=O)OCCN)CN1 | 0.000 |